Relaxed molecules: calculated positions (Å); atoms in the order of the SMILES, hydrogens last

{"atoms": ["O", "C", "C", "C", "C", "C", "C", "C", "C", "C", "C", "C", "N", "O", "O", "C", "C", "H", "H", "H", "H", "H", "H", "H", "H", "H", "H", "H"],
 "positions": [[6.294, -0.843, -2.884], [5.153, -0.88, -2.476], [4.482, 0.241, -1.817], [3.21, 0.124, -1.392], [2.471, 1.172, -0.737], [1.194, 1.022, -0.322], [0.446, 2.09, 0.301], [-0.804, 2.015, 0.801], [-1.644, 0.815, 0.909], [-1.128, -0.428, 1.293], [-1.95, -1.541, 1.389], [-3.299, -1.397, 1.106], [-4.173, -2.572, 1.201], [-5.362, -2.411, 0.972], [-3.659, -3.638, 1.504], [-3.853, -0.177, 0.75], [-3.018, 0.925, 0.663], [4.542, -1.794, -2.585], [5.049, 1.155, -1.692], [2.695, -0.82, -1.549], [2.978, 2.118, -0.577], [0.698, 0.074, -0.494], [0.935, 3.057, 0.321], [-1.263, 2.936, 1.141], [-0.083, -0.517, 1.548], [-1.568, -2.504, 1.688], [-4.91, -0.108, 0.552], [-3.432, 1.886, 0.387]]}

Bonds of each atom but hydrogen, with their lengths:
O1: C2 1.212
C2: O1 1.212, C3 1.463, H18 1.105
C3: C2 1.463, C4 1.346, H19 1.083
C4: C3 1.346, C5 1.440, H20 1.087
C5: C4 1.440, C6 1.351, H21 1.085
C6: C5 1.351, C7 1.445, H22 1.084
C7: C6 1.445, C8 1.348, H23 1.084
C8: C7 1.348, C9 1.469, H24 1.084
C9: C8 1.469, C10 1.400, C17 1.400
C10: C9 1.400, C11 1.387, H25 1.079
C11: C10 1.387, C12 1.386, H26 1.078
C12: C11 1.386, N13 1.467, C16 1.386
N13: C12 1.467, O14 1.222, O15 1.222
O14: N13 1.222
O15: N13 1.222
C16: C12 1.386, C17 1.385, H27 1.078
C17: C9 1.400, C16 1.385, H28 1.082

Double bonds: O1=C2, C3=C4, C5=C6, C7=C8, N13=O14
Aromatic bonds: C9:C10, C9:C17, C10:C11, C11:C12, C12:C16, C16:C17

SMILES: O=C/C=C/C=C/C=C\c1ccc([N+](=O)[O-])cc1

---

{"atoms": ["C", "C", "C", "F", "N", "C", "C", "C", "H", "H", "H", "H", "H", "H", "H", "H", "H", "H"],
 "positions": [[-1.025, 0.611, 3.135], [0.025, 0.224, 2.418], [-0.057, -0.725, 1.263], [-1.383, -1.167, 1.124], [0.419, -0.118, 0.081], [0.589, -0.923, -1.051], [0.537, -0.524, -2.324], [0.232, 0.861, -2.803], [-2.014, 0.237, 2.921], [-0.908, 1.307, 3.953], [1.02, 0.592, 2.633], [0.527, -1.628, 1.449], [0.021, 0.791, -0.09], [0.82, -1.953, -0.814], [0.745, -1.274, -3.074], [-0.043, 1.536, -1.995], [1.091, 1.298, -3.313], [-0.595, 0.852, -3.514]]}

Bonds of each atom but hydrogen, with their lengths:
C1: C2 1.329, H9 1.079, H10 1.080
C2: C1 1.329, C3 1.497, H11 1.082
C3: C2 1.497, F4 1.405, N5 1.411, H12 1.091
F4: C3 1.405
N5: C3 1.411, C6 1.399, H13 1.007
C6: N5 1.399, C7 1.335, H14 1.082
C7: C6 1.335, C8 1.497, H15 1.081
C8: C7 1.497, H16 1.088, H17 1.090, H18 1.091

Double bonds: C1=C2, C6=C7

SMILES: C=C[C@@H](F)N/C=C\C

---

{"atoms": ["C", "C", "C", "O", "C", "C", "C", "C", "C", "H", "H", "H", "H", "H", "H", "H", "H", "H", "H", "H", "H"],
 "positions": [[-2.233, -1.84, 0.672], [-1.014, -1.653, 1.175], [0.232, -1.648, 0.344], [0.988, -0.459, 0.516], [0.366, 0.689, -0.036], [0.392, 0.638, -1.539], [-0.701, 0.696, -2.298], [1.083, 1.909, 0.461], [2.152, 1.893, 1.252], [-3.109, -1.856, 1.303], [-2.379, -1.992, -0.39], [-0.879, -1.49, 2.238], [-0.021, -1.802, -0.709], [0.899, -2.45, 0.658], [-0.681, 0.74, 0.29], [1.377, 0.551, -1.985], [-0.643, 0.671, -3.377], [-1.685, 0.776, -1.854], [0.669, 2.848, 0.113], [2.618, 2.815, 1.567], [2.571, 0.96, 1.6]]}

Bonds of each atom but hydrogen, with their lengths:
C1: C2 1.332, H10 1.080, H11 1.083
C2: C1 1.332, C3 1.498, H12 1.084
C3: C2 1.498, O4 1.419, H13 1.094, H14 1.089
O4: C3 1.419, C5 1.418
C5: O4 1.418, C6 1.504, C8 1.500, H15 1.098
C6: C5 1.504, C7 1.332, H16 1.085
C7: C6 1.332, H17 1.081, H18 1.082
C8: C5 1.500, C9 1.330, H19 1.084
C9: C8 1.330, H20 1.080, H21 1.080

Double bonds: C1=C2, C6=C7, C8=C9

SMILES: C=CCOC(C=C)C=C

---

{"atoms": ["C", "C", "C", "O", "C", "O", "C", "C", "Si", "C", "C", "C", "H", "H", "H", "H", "H", "H", "H", "H", "H", "H", "H", "H", "H", "H", "H", "H"],
 "positions": [[-4.159, -2.697, 0.54], [-3.264, -3.557, 1.017], [-1.798, -3.312, 1.13], [-1.492, -2.01, 0.63], [-0.191, -1.67, 0.706], [0.661, -2.391, 1.162], [0.027, -0.312, 0.151], [1.252, 0.227, 0.105], [1.636, 1.923, -0.577], [2.852, 1.735, -1.98], [2.394, 2.951, 0.784], [0.059, 2.713, -1.184], [-3.865, -1.72, 0.187], [-5.205, -2.959, 0.496], [-3.582, -4.532, 1.368], [-1.232, -4.054, 0.566], [-1.467, -3.384, 2.168], [-0.854, 0.202, -0.212], [2.05, -0.397, 0.501], [3.765, 1.241, -1.643], [3.13, 2.708, -2.386], [2.43, 1.14, -2.79], [3.303, 2.485, 1.168], [2.658, 3.944, 0.419], [1.703, 3.07, 1.619], [-0.666, 2.833, -0.377], [0.265, 3.703, -1.594], [-0.407, 2.12, -1.972]]}

Bonds of each atom but hydrogen, with their lengths:
C1: C2 1.330, H13 1.080, H14 1.079
C2: C1 1.330, C3 1.491, H15 1.084
C3: C2 1.491, O4 1.428, H16 1.090, H17 1.092
O4: C3 1.428, C5 1.347
C5: O4 1.347, O6 1.206, C7 1.483
O6: C5 1.206
C7: C5 1.483, C8 1.339, H18 1.083
C8: C7 1.339, Si9 1.868, H19 1.088
Si9: C8 1.868, C10 1.866, C11 1.866, C12 1.865
C10: Si9 1.866, H20 1.091, H21 1.090, H22 1.090
C11: Si9 1.866, H23 1.091, H24 1.090, H25 1.090
C12: Si9 1.865, H26 1.091, H27 1.091, H28 1.091

Double bonds: C1=C2, C5=O6, C7=C8

SMILES: C=CCOC(=O)/C=C/[Si](C)(C)C